Proton affinities (calculated, gas phase, 298.15 K, ±0.019 eV):

CC(C)COC=O

ion formed: atom; proton affinity (eV)
- CC(C)COC=[OH+]: O; 8.331
- CC(C)C[OH+]C=O: O; 7.562

CN(C)COC=O

- C[NH+](C)COC=O: N; 9.580